Calculated electron affinities of radicals (gas phase, 298.15 K, machine-learned potential, ±0.5 kcal/mol)

| radical | anion | electron affinity (kcal/mol) |
| --- | --- | --- |
| CCCC([O])CC(C)(C)C | CCCC([O-])CC(C)(C)C | 49.5 |
| [CH2]C(=O)NC1NC(=O)NC1=O | [CH2-]C(=O)NC1NC(=O)NC1=O | 53.6 |
| CC(=O)[N]C1NC(=O)NC1=O | CC(=O)[N-]C1NC(=O)NC1=O | 82.7 |
| CC(=O)N[C]1NC(=O)NC1=O | CC(=O)N[c-]1[nH]c(=O)[nH]c1=O | 43.4 |
| CC(=O)NC1[N]C(=O)NC1=O | CC(=O)NC1[N-]C(=O)NC1=O | 84.4 |
| CC(=O)NC1NC(=O)[N]C1=O | CC(=O)NC1NC(=O)[N-]C1=O | 99.9 |
| [CH2]S(=O)(=O)c1cccnn1 | [CH2-]S(=O)(=O)c1cccnn1 | 59.8 |
| [NH]CC=CP | [NH-]CC=CP | 25.2 |
| [C]#CCCCOC(C)=O | [C-]#CCCCOC(C)=O | 70.3 |
| C#CCCCOC([CH2])=O | C#CCCCOC([CH2-])=O | 43.4 |
| [NH]CC1C=CC=CC=C1 | [NH-]CC1C=CC=CC=C1 | 25.2 |
| N#C[CH]C(=O)OCCc1ccccc1 | N#C[CH-]C(=O)OCCc1ccccc1 | 67.3 |